Relaxed molecules, calculated positions (Å). Atoms in no particular order

atom	x (Å)	y (Å)	z (Å)
C1	0.061	0.949	1.037
H2	-0.527	-1.422	-1.098
C3	1.369	0.372	0.501
H4	0.003	0.977	2.124
H5	-1.972	0.596	0.322
H6	3.001	0.096	2.922
H7	-3.091	-0.678	-1.567
C8	-2.533	-0.384	-2.456
C9	-0.440	-0.342	-0.980
C10	-1.021	0.070	0.409
H11	1.333	-0.247	3.440
H12	2.210	1.057	0.614
H13	1.693	-0.621	-1.428
C14	1.029	0.107	-0.967
C15	-1.258	0.322	-2.072
S16	1.827	-1.206	1.270
H17	-0.031	1.975	0.672
O18	-0.932	1.371	-2.584
H19	2.556	-1.521	3.491
H20	-1.184	-0.819	1.014
H21	-2.280	-1.299	-2.993
C22	2.209	-0.650	2.939
H23	-3.140	0.254	-3.091
H24	1.108	1.042	-1.521

Bonds of each atom but hydrogen, with their lengths:
C1: C3 1.527, H4 1.089, C10 1.529, H17 1.093
C3: C1 1.527, H12 1.091, C14 1.530, S16 1.814
C8: H7 1.090, C15 1.507, H21 1.091, H23 1.086
C9: H2 1.090, C10 1.561, C14 1.536, C15 1.517
C10: C1 1.529, H5 1.090, C9 1.561, H20 1.088
C14: C3 1.530, C9 1.536, H13 1.088, H24 1.090
C15: C8 1.507, C9 1.517, O18 1.212
S16: C3 1.814, C22 1.800
O18: C15 1.212
C22: H6 1.088, H11 1.087, S16 1.800, H19 1.088

Double bond: C15=O18

SMILES: CS[C@@H]1CC[C@@H](C(C)=O)C1

Atoms in the order of the SMILES: C22, S16, C3, C1, C10, C9, C15, C8, O18, C14

atom	x (Å)	y (Å)	z (Å)
C1	-0.880	3.374	-0.596
C2	-0.744	0.862	0.073
N3	1.345	-0.172	0.821
C4	0.494	0.907	0.582
C5	-1.540	2.076	-0.231
H6	1.418	-3.451	1.507
H7	-2.463	2.171	0.327
H8	-1.202	-0.090	-0.162
H9	1.934	-0.019	1.624
H10	1.247	-1.649	-1.343
F11	2.160	-2.005	2.699
H12	0.946	1.864	0.814
H13	2.738	-2.458	0.830
H14	-1.331	4.288	-0.239
H15	0.196	3.394	-0.660
C16	1.824	-2.445	1.423
H17	-2.559	2.970	-2.006
H18	-0.560	-3.194	-1.932
C19	0.541	-1.994	-0.596
H20	-1.159	-3.169	-0.183
C21	0.800	-1.514	0.806
H22	-0.129	-1.576	1.391
C23	-0.441	-2.832	-0.921
H24	-1.016	2.071	-2.382
C25	-1.615	2.588	-1.648

Bonds of each atom but hydrogen, with their lengths:
C1: C5 1.501, H14 1.080, H15 1.078, C25 1.505
C2: C4 1.339, C5 1.483, H8 1.082
N3: C4 1.395, H9 1.008, C21 1.449
C4: C2 1.339, N3 1.395, H12 1.084
C5: C1 1.501, C2 1.483, H7 1.083, C25 1.509
F11: C16 1.391
C16: H6 1.088, F11 1.391, H13 1.090, C21 1.515
C19: H10 1.084, C21 1.504, C23 1.331
C21: N3 1.449, C16 1.515, C19 1.504, H22 1.100
C23: H18 1.080, C19 1.331, H20 1.083
C25: C1 1.505, C5 1.509, H17 1.079, H24 1.079

Double bonds: C2=C4, C19=C23

SMILES: C=C[C@@H](CF)N/C=C/C1CC1

Atoms in the order of the SMILES: C23, C19, C21, C16, F11, N3, C4, C2, C5, C25, C1

atom	x (Å)	y (Å)	z (Å)
S1	3.098	0.534	-0.496
H2	0.772	-0.884	-0.914
O3	3.101	-0.724	-1.276
H4	1.318	1.583	0.831
C5	3.899	0.171	1.073
C6	-1.978	-0.334	-0.829
C7	-0.902	-0.005	0.201
C8	-1.692	-1.279	0.309
Si9	-3.542	0.651	-0.831
C10	0.499	-0.089	-0.225
C11	1.467	0.737	0.170
H12	-3.877	0.953	0.578
H13	-4.652	-0.113	-1.435
H14	3.452	-0.734	1.479
H15	-1.175	-2.199	0.079
H16	4.956	0.020	0.866
H17	-1.583	-0.644	-1.789
H18	-2.413	-1.348	1.111
H19	-1.134	0.772	0.917
H20	-3.380	1.919	-1.569
H21	3.767	1.013	1.750

Bonds of each atom but hydrogen, with their lengths:
S1: O3 1.480, C5 1.799, C11 1.773
O3: S1 1.480
C5: S1 1.799, H14 1.088, H16 1.088, H21 1.088
C6: C7 1.525, C8 1.507, Si9 1.848, H17 1.083
C7: C6 1.525, C8 1.503, C10 1.467, H19 1.082
C8: C6 1.507, C7 1.503, H15 1.080, H18 1.081
Si9: C6 1.848, H12 1.479, H13 1.477, H20 1.476
C10: H2 1.087, C7 1.467, C11 1.332
C11: S1 1.773, H4 1.084, C10 1.332

Double bonds: S1=O3, C10=C11

SMILES: C[S@@](=O)/C=C/[C@@H]1C[C@H]1[SiH3]

Atoms in the order of the SMILES: C5, S1, O3, C11, C10, C7, C8, C6, Si9